Conformers, computed (gas phase, atoms numbered as in the SMILES, hydrogens last, machine-learned potential, ±0.1 kcal/mol)

**CNCN(C)C**

conformer: shape | relative energy (kcal/mol)
1: C1-N2-C3-N4 74°; N2-C3-N4-C5 67° | 0.00
2: C1-N2-C3-N4 -54°; N2-C3-N4-C5 172° | 0.04
3: C1-N2-C3-N4 -180°; N2-C3-N4-C5 169° | 0.20
4: C1-N2-C3-N4 173°; N2-C3-N4-C5 -62° | 1.32
5: C1-N2-C3-N4 -98°; N2-C3-N4-C5 66° | 2.64

**C/N=C(/C#N)CB(O)O**

1: N2-C3-C6-B7 -83°; C3-C6-B7-O8 -174°; C6-B7-O8-H15 -180°; C6-B7-O9-H16 -2° | 0.00
2: N2-C3-C6-B7 -88°; C3-C6-B7-O8 26°; C6-B7-O8-H15 179°; C6-B7-O9-H16 4° | 0.69

**C/N=C(\C#N)CB(O)O**

1: N2-C3-C6-B7 0°; C3-C6-B7-O8 -180°; C6-B7-O8-H15 -180°; C6-B7-O9-H16 0°; hydrogen bond O9-H···N2 1.89 Å | 0.00
2: N2-C3-C6-B7 3°; C3-C6-B7-O8 178°; C6-B7-O8-H15 0°; C6-B7-O9-H16 0°; hydrogen bond O9-H···N2 1.90 Å | 3.15
3: N2-C3-C6-B7 -107°; C3-C6-B7-O8 4°; C6-B7-O8-H15 -180°; C6-B7-O9-H16 1° | 4.84

**CC(=O)NS(=O)(=O)[C@H]1O[C@@]1(N)N(C#Cc1cnon1)C(O)O**

1: C1-C2-N4-S5 13°; C2-N4-S5-O6 -176°; N4-S5-C8-O9 -12°; O9-C10-N11-H28 -158°; O9-C10-N12-C13 -41°; hydrogen bond O21-H···O6 1.91 Å | 0.00
2: C1-C2-N4-S5 1°; C2-N4-S5-O6 -158°; N4-S5-C8-O9 -57°; O9-C10-N11-H28 -48°; O9-C10-N12-C13 -22°; hydrogen bond N4-H···O22 2.16 Å; hydrogen bond O21-H···N11 2.06 Å | 0.08
3: C1-C2-N4-S5 0°; C2-N4-S5-O6 -165°; N4-S5-C8-O9 -26°; O9-C10-N11-H28 -36°; O9-C10-N12-C13 -31°; hydrogen bond O21-H···N11 2.14 Å | 2.20
4: C1-C2-N4-S5 -173°; C2-N4-S5-O6 -62°; N4-S5-C8-O9 35°; O9-C10-N11-H28 -43°; O9-C10-N12-C13 -64°; hydrogen bond O22-H···O7 1.98 Å | 3.93

**O=C(O)[C@H]1CCC[C@@H](C(F)(F)F)C1**

1: O1-C2-O3-H14 1°; O1-C2-C4-C5 -111°; C7-C8-C9-F10 -58°; C2 on C4 equatorial; C9 on C8 equatorial | 0.00
2: O1-C2-O3-H14 -1°; O1-C2-C4-C5 -13°; C7-C8-C9-F10 -58°; C2 on C4 equatorial; C9 on C8 equatorial | 0.10
3: O1-C2-O3-H14 -179°; O1-C2-C4-C5 -104°; C7-C8-C9-F10 -58°; C2 on C4 equatorial; C9 on C8 equatorial | 5.34
4: O1-C2-O3-H14 179°; O1-C2-C4-C5 -21°; C7-C8-C9-F10 -178°; C2 on C4 equatorial; C9 on C8 equatorial | 5.46
5: O1-C2-O3-H14 0°; O1-C2-C4-C5 -112°; C7-C8-C9-F10 178° | 5.71